## Effects of one substituent (computed, gas phase, 298.15 K, from a machine-learned potential, ±0.5 kcal/mol)

### Bond dissociation enthalpy

| substituent | molecule | product | bond dissociation enthalpy (kcal/mol) |
| --- | --- | --- | --- |
| dimethylamino | COC(=O)c1cc(N(C)C)ccn1 | COC(=O)c1cc(N(C)C)[c]cn1 + [H] | 112.3 |
| phenyl | COC(=O)c1cc(-c2ccccc2)ccn1 | COC(=O)c1cc(-c2ccccc2)[c]cn1 + [H] | 113.3 |
| aminomethyl | COC(=O)c1cc(CN)ccn1 | COC(=O)c1cc(CN)[c]cn1 + [H] | 113.9 |
| bromo | COC(=O)c1cc(Br)ccn1 | COC(=O)c1cc(Br)[c]cn1 + [H] | 114.9 |
| nitro | COC(=O)c1cc([N+](=O)[O-])ccn1 | COC(=O)c1cc([N+](=O)[O-])[c]cn1 + [H] | 116.6 |

| substituent | molecule | product | bond dissociation enthalpy (kcal/mol) |
| --- | --- | --- | --- |
| isopropyl | CC(C)c1cccc(O)c1 | CC(C)c1c[c]cc(O)c1 + [H] | 112.5 |
| aminomethyl | NCc1cccc(O)c1 | NCc1c[c]cc(O)c1 + [H] | 112.6 |
| vinyl | C=Cc1cccc(O)c1 | C=Cc1c[c]cc(O)c1 + [H] | 112.7 |
| acetoxy | CC(=O)Oc1cccc(O)c1 | CC(=O)Oc1c[c]cc(O)c1 + [H] | 113.1 |
| trifluoromethyl | Oc1cccc(C(F)(F)F)c1 | Oc1c[c]cc(C(F)(F)F)c1 + [H] | 113.4 |

### Hydration of the carbonyl group with O

| substituent | molecule | product | reaction enthalpy (kcal/mol) |
| --- | --- | --- | --- |
| carboxy | O=C(O)CC(=O)c1ccc([N+](=O)[O-])cc1 | O=C(O)CC(O)(O)c1ccc([N+](=O)[O-])cc1 | -9.1 |
| isopropenyl | C=C(C)CC(=O)c1ccc([N+](=O)[O-])cc1 | C=C(C)CC(O)(O)c1ccc([N+](=O)[O-])cc1 | -6.4 |
| cyclobutyl | O=C(CC1CCC1)c1ccc([N+](=O)[O-])cc1 | O=[N+]([O-])c1ccc(C(O)(O)CC2CCC2)cc1 | -4.4 |
| H | CC(=O)c1ccc([N+](=O)[O-])cc1 | CC(O)(O)c1ccc([N+](=O)[O-])cc1 | -4.3 |
| dihydroxyboryl | O=C(CB(O)O)c1ccc([N+](=O)[O-])cc1 | O=[N+]([O-])c1ccc(C(O)(O)CB(O)O)cc1 | -2.4 |